# Enthalpies of isomers, calculated (gas phase, 298.15 K, ±0.011 eV)

## C13H16O3S

{"isomer": "C=C[C@H](O/C=C\\c1ccc(C)cc1)S(C)(=O)=O", "enthalpy_above_the_lowest_of_these_ev": 0.000}
{"isomer": "C=C[C@H](O/C=C/c1ccc(C)cc1)S(C)(=O)=O", "enthalpy_above_the_lowest_of_these_ev": 0.033}

## C11H17N3

{"isomer": "C[C@H](c1ccnnc1)[C@H]1CCCCN1", "enthalpy_above_the_lowest_of_these_ev": 0.000}
{"isomer": "C[C@H](c1ccnnc1)[C@@H]1CCCCN1", "enthalpy_above_the_lowest_of_these_ev": 0.084}

## C17H20N2S2

{"isomer": "C#Cc1cnc(S[C@H]2CCC[C@H]3C[C@@H]4CCCS[C@@]432)cn1", "enthalpy_above_the_lowest_of_these_ev": 0.000}
{"isomer": "C#Cc1cnc(S[C@H]2CCC[C@@H]3C[C@H]4CCCS[C@]432)cn1", "enthalpy_above_the_lowest_of_these_ev": 0.077}
{"isomer": "C#Cc1cnc(S[C@H]2CCC[C@H]3C[C@H]4CCCS[C@@]342)cn1", "enthalpy_above_the_lowest_of_these_ev": 0.205}
{"isomer": "C#Cc1cnc(S[C@H]2CCC[C@H]3C[C@H]4CCCS[C@]342)cn1", "enthalpy_above_the_lowest_of_these_ev": 0.500}

## C10H12FNO2

{"isomer": "N[C@](O)(Cc1ccc(F)cc1)[C@H]1CO1", "enthalpy_above_the_lowest_of_these_ev": 0.000}
{"isomer": "N[C@](O)(Cc1ccc(F)cc1)[C@@H]1CO1", "enthalpy_above_the_lowest_of_these_ev": 0.021}

## C13H17N3O3

{"isomer": "CC(=O)/C(=C/[C@H]1CCc2nn[nH]c2C1)C1COOC1", "enthalpy_above_the_lowest_of_these_ev": 0.000}
{"isomer": "CC(=O)/C(=C\\[C@H]1CCc2nn[nH]c2C1)C1COOC1", "enthalpy_above_the_lowest_of_these_ev": 0.081}

## C6H11BO4

{"isomer": "O=C1[C@H](CO)CC[C@@H]1B(O)O", "enthalpy_above_the_lowest_of_these_ev": 0.000}
{"isomer": "O=C1[C@H](CO)CC[C@H]1B(O)O", "enthalpy_above_the_lowest_of_these_ev": 0.012}